**Calculated bond dissociation enthalpy by substituent (isolated molecules, 298.15 K, from a machine-learned potential, ±0.6 kcal/mol)**

substituent: molecule | product | bond dissociation enthalpy (kcal/mol)
H: CNC(=O)Cc1ccc(C)cc1 | CN[C]=O + [CH2]c1ccc(C)cc1 | 76.3
methoxy: COCNC(=O)Cc1ccc(C)cc1 | COCN[C]=O + [CH2]c1ccc(C)cc1 | 76.3
oxiranyl: Cc1ccc(CC(=O)NCC2CO2)cc1 | [CH2]c1ccc(C)cc1 + O=[C]NCC1CO1 | 76.8
acetoxy: CC(=O)OCNC(=O)Cc1ccc(C)cc1 | CC(=O)OCN[C]=O + [CH2]c1ccc(C)cc1 | 77.1
hydroxymethyl: Cc1ccc(CC(=O)NCCO)cc1 | [CH2]c1ccc(C)cc1 + O=[C]NCCO | 77.7
carbamoyl: Cc1ccc(CC(=O)NCC(N)=O)cc1 | [CH2]c1ccc(C)cc1 + NC(=O)CN[C]=O | 78.2
cyanomethyl: Cc1ccc(CC(=O)NCCC#N)cc1 | [CH2]c1ccc(C)cc1 + N#CCCN[C]=O | 78.5